# Bond lengths and angles (calculated, gas phase, atoms numbered as in the SMILES, hydrogens last)

## C=C[C@@H]1CO[C@]2(C(=O)O)OCC[C@H]2S[C@H]1O[C@@H](C)F

bond: length (Å)
- C1=C2: 1.333
- C2-C3: 1.511
- C3-C4: 1.530
- C4-O5: 1.425
- O5-C6: 1.392
- C6-C7: 1.552
- C7=O8: 1.200
- C7-O9: 1.331
- C6-O10: 1.408
- O10-C11: 1.445
- C11-C12: 1.543
- C12-C13: 1.522
- C13-S14: 1.792
- S14-C15: 1.833
- C15-O16: 1.412
- O16-C17: 1.388
- C17-C18: 1.498
- C17-F19: 1.389
- C15-C3: 1.535
- C13-C6: 1.523
- C1-H20: 1.081
- C1-H21: 1.080
- C2-H22: 1.081
- C3-H23: 1.094
- C4-H24: 1.087
- C4-H25: 1.091
- O9-H26: 0.969
- C11-H27: 1.087
- C11-H28: 1.087
- C12-H29: 1.087
- C12-H30: 1.085
- C13-H31: 1.090
- C15-H32: 1.095
- C17-H33: 1.092
- C18-H34: 1.087
- C18-H35: 1.088
- C18-H36: 1.087

angle: value (degrees)
- C1-C2-C3: 125.9
- C2-C3-C4: 110.9
- C2-C3-C15: 107.2
- C4-C3-C15: 115.7
- C3-C4-O5: 113.6
- C4-O5-C6: 120.6
- O5-C6-C7: 105.9
- O5-C6-O10: 110.8
- O5-C6-C13: 115.7
- C7-C6-O10: 108.8
- C7-C6-C13: 112.7
- O10-C6-C13: 102.9
- C6-C7-O8: 121.7
- C6-C7-O9: 115.7

## C=C[C@@H]1CO[C@@H]2[C@@H](CC)CC[C@@H]21

bond: length (Å)
- C1=C2: 1.333
- C2-C3: 1.492
- C3-C4: 1.527
- C4-O5: 1.417
- O5-C6: 1.430
- C6-C7: 1.539
- C7-C8: 1.520
- C8-C9: 1.523
- C7-C10: 1.529
- C10-C11: 1.526
- C11-C12: 1.534
- C12-C3: 1.537
- C12-C6: 1.550
- C1-H13: 1.080
- C1-H14: 1.082
- C2-H15: 1.085
- C3-H16: 1.092
- C4-H17: 1.087
- C4-H18: 1.098
- C6-H19: 1.092
- C7-H20: 1.096
- C8-H21: 1.094
- C8-H22: 1.093
- C9-H23: 1.089
- C9-H24: 1.090
- C9-H25: 1.090
- C10-H26: 1.090
- C10-H27: 1.094
- C11-H28: 1.089
- C11-H29: 1.093
- C12-H30: 1.090

angle: value (degrees)
- C1-C2-C3: 124.2
- C2-C3-C4: 114.3
- C2-C3-C12: 115.9
- C4-C3-C12: 100.6
- C3-C4-O5: 104.9
- C4-O5-C6: 107.7
- O5-C6-C7: 113.5
- O5-C6-C12: 107.0
- C7-C6-C12: 106.6
- C6-C7-C8: 113.9
- C6-C7-C10: 103.7
- C8-C7-C10: 115.0
- C7-C8-C9: 112.8
- C7-C10-C11: 102.8

## C=C[C@@H]1CO[C@@H]2[C@H](CC)CC[C@@H]21

bond: length (Å)
- C1=C2: 1.332
- C2-C3: 1.496
- C3-C4: 1.531
- C4-O5: 1.416
- O5-C6: 1.425
- C6-C7: 1.528
- C7-C8: 1.520
- C8-C9: 1.523
- C7-C10: 1.529
- C10-C11: 1.529
- C11-C12: 1.538
- C12-C3: 1.557
- C12-C6: 1.552
- C1-H13: 1.080
- C1-H14: 1.083
- C2-H15: 1.085
- C3-H16: 1.091
- C4-H17: 1.088
- C4-H18: 1.097
- C6-H19: 1.095
- C7-H20: 1.097
- C8-H21: 1.091
- C8-H22: 1.093
- C9-H23: 1.091
- C9-H24: 1.089
- C9-H25: 1.089
- C10-H26: 1.092
- C10-H27: 1.090
- C11-H28: 1.092
- C11-H29: 1.089
- C12-H30: 1.089

angle: value (degrees)
- C1-C2-C3: 124.2
- C2-C3-C4: 110.3
- C2-C3-C12: 115.1
- C4-C3-C12: 101.0
- C3-C4-O5: 104.4
- C4-O5-C6: 105.4
- O5-C6-C7: 110.6
- O5-C6-C12: 105.6
- C7-C6-C12: 106.7
- C6-C7-C8: 114.9
- C6-C7-C10: 103.3
- C8-C7-C10: 115.1
- C7-C8-C9: 113.0
- C7-C10-C11: 103.5

## C=C[C@@H]1CO[C@@H]2[C@H](CC)CC[C@H]21

bond: length (Å)
- C1=C2: 1.332
- C2-C3: 1.490
- C3-C4: 1.561
- C4-O5: 1.441
- O5-C6: 1.412
- C6-C7: 1.521
- C7-C8: 1.525
- C8-C9: 1.522
- C7-C10: 1.569
- C10-C11: 1.561
- C11-C12: 1.515
- C12-C3: 1.520
- C12-C6: 1.506
- C1-H13: 1.080
- C1-H14: 1.082
- C2-H15: 1.087
- C3-H16: 1.093
- C4-H17: 1.091
- C4-H18: 1.091
- C6-H19: 1.102
- C7-H20: 1.092
- C8-H21: 1.091
- C8-H22: 1.093
- C9-H23: 1.090
- C9-H24: 1.089
- C9-H25: 1.091
- C10-H26: 1.089
- C10-H27: 1.091
- C11-H28: 1.092
- C11-H29: 1.088
- C12-H30: 1.096

angle: value (degrees)
- C1-C2-C3: 124.8
- C2-C3-C4: 112.7
- C2-C3-C12: 115.9
- C4-C3-C12: 99.4
- C3-C4-O5: 108.4
- C4-O5-C6: 105.3
- O5-C6-C7: 121.1
- O5-C6-C12: 105.0
- C7-C6-C12: 104.7
- C6-C7-C8: 113.5
- C6-C7-C10: 100.6
- C8-C7-C10: 113.4
- C7-C8-C9: 112.2
- C7-C10-C11: 107.8

## C=C[C@@H]1CO[C@@H]2CO[C@](O[C@@H]3CCCO3)(C(=O)O)S[C@@H]12

bond: length (Å)
- C1=C2: 1.332
- C2-C3: 1.496
- C3-C4: 1.547
- C4-O5: 1.437
- O5-C6: 1.414
- C6-C7: 1.507
- C7-O8: 1.439
- O8-C9: 1.393
- C9-O10: 1.382
- O10-C11: 1.448
- C11-C12: 1.534
- C12-C13: 1.534
- C13-C14: 1.520
- C14-O15: 1.431
- C9-C16: 1.541
- C16=O17: 1.200
- C16-O18: 1.333
- C9-S19: 1.862
- S19-C20: 1.798
- C20-C3: 1.520
- C20-C6: 1.513
- O15-C11: 1.386
- C1-H21: 1.080
- C1-H22: 1.082
- C2-H23: 1.085
- C3-H24: 1.095
- C4-H25: 1.090
- C4-H26: 1.090
- C6-H27: 1.098
- C7-H28: 1.088
- C7-H29: 1.087
- C11-H30: 1.086
- C12-H31: 1.087
- C12-H32: 1.087
- C13-H33: 1.088
- C13-H34: 1.087
- C14-H35: 1.094
- C14-H36: 1.086
- O18-H37: 0.968
- C20-H38: 1.092

angle: value (degrees)
- C1-C2-C3: 125.4
- C2-C3-C4: 113.0
- C2-C3-C20: 117.5
- C4-C3-C20: 99.5
- C3-C4-O5: 107.2
- C4-O5-C6: 107.7
- O5-C6-C7: 111.9
- O5-C6-C20: 104.1
- C7-C6-C20: 111.7
- C6-C7-O8: 108.9
- C7-O8-C9: 120.1
- O8-C9-O10: 107.5
- O8-C9-C16: 112.6
- O8-C9-S19: 114.9